Conformers of C=CC[C@@H](/C=C\c1ccc(OC)cc1)OC=C, computed (isolated molecules, atoms numbered as in the SMILES, hydrogens last, from a machine-learned potential, ±0.4 kJ/mol)

conformer,shape,ΔE (kJ/mol)
1,C1-C2-C3-C4 120°; C2-C3-C4-C5 -59°; C3-C4-C5-C6 -112°; C5-C6-C7-C8 42°; C9-C10-O11-C12 -180°,0.0
2,C1-C2-C3-C4 121°; C2-C3-C4-C5 176°; C3-C4-C5-C6 -112°; C5-C6-C7-C8 41°; C9-C10-O11-C12 180°,0.1
3,C1-C2-C3-C4 3°; C2-C3-C4-C5 75°; C3-C4-C5-C6 -139°; C5-C6-C7-C8 142°; C9-C10-O11-C12 -180°,3.0
4,C1-C2-C3-C4 -120°; C2-C3-C4-C5 175°; C3-C4-C5-C6 -111°; C5-C6-C7-C8 -144°; C9-C10-O11-C12 -1°,3.5
5,C1-C2-C3-C4 -121°; C2-C3-C4-C5 70°; C3-C4-C5-C6 -110°; C5-C6-C7-C8 100°; C9-C10-O11-C12 180°,11.4